Conformers (computed, isolated molecules, atoms numbered as in the SMILES, hydrogens last, ±0.1 kcal/mol)

OB(O)Cc1cnno1:

conformer	shape	ΔE (kcal/mol)
1	H10-O1-B2-O3 -179°; O1-B2-O3-H11 1°; O1-B2-C4-C5 27°; B2-C4-C5-C6 125°	0.00
2	H10-O1-B2-O3 -178°; O1-B2-O3-H11 -179°; O1-B2-C4-C5 26°; B2-C4-C5-C6 123°	3.16
3	H10-O1-B2-O3 -1°; O1-B2-O3-H11 -2°; O1-B2-C4-C5 157°; B2-C4-C5-C6 111°	4.61

14
OB(O)Cc1cnno1 conformer 1, 0.00 kcal/mol
O 2.06 0.40 0.60
B 0.99 -0.01 1.32
O 1.18 -0.53 2.56
C -0.52 0.11 0.83
C -0.69 0.09 -0.64
C -1.41 -0.66 -1.50
N -1.13 -0.22 -2.77
N -0.31 0.72 -2.76
O 0.02 0.98 -1.36
H 1.82 0.77 -0.26
H 2.11 -0.53 2.81
H -1.12 -0.69 1.27
H -0.91 1.05 1.22
H -2.09 -1.47 -1.32

14
OB(O)Cc1cnno1 conformer 2, 3.16 kcal/mol
O -1.13 -1.82 -0.74
B -0.55 -0.80 -1.41
O -0.38 -0.99 -2.75
C -0.12 0.57 -0.71
C 0.17 0.46 0.74
C 1.25 0.76 1.50
N 0.95 0.40 2.79
N -0.20 -0.08 2.87
O -0.77 -0.07 1.53
H -1.26 -1.64 0.19
H 0.04 -0.26 -3.19
H 0.74 1.01 -1.21
H -0.95 1.27 -0.85
H 2.20 1.19 1.23

14
OB(O)Cc1cnno1 conformer 3, 4.61 kcal/mol
O 2.17 -1.74 -0.36
B 1.38 -0.66 -0.10
O 1.76 0.43 0.62
C -0.07 -0.67 -0.73
C -1.04 0.20 -0.02
C -1.67 1.36 -0.33
N -2.43 1.71 0.76
N -2.30 0.87 1.68
O -1.39 -0.14 1.22
H 3.06 -1.70 0.00
H 2.64 0.41 0.99
H 0.00 -0.33 -1.76
H -0.45 -1.69 -0.76
H -1.65 1.95 -1.22

CC[C@@H]1SCS[C@@H]1NC(=O)[C@@]1(C)CC[C@@H]2OCC[C@]2(C(F)F)CC1:

conformer	shape	ΔE (kcal/mol)
1	C1-C2-C3-S4 -68°; S6-C7-N8-C9 136°; C7-N8-C9-O10 3°; N8-C9-C11-C12 91°; C18-C19-C20-F21 51°	0.00
2	C1-C2-C3-S4 -67°; S6-C7-N8-C9 134°; C7-N8-C9-O10 2°; N8-C9-C11-C12 68°; C18-C19-C20-F21 -67°	0.75
3	C1-C2-C3-S4 -70°; S6-C7-N8-C9 137°; C7-N8-C9-O10 -2°; N8-C9-C11-C12 92°; C18-C19-C20-F21 167°	1.36
4	C1-C2-C3-S4 177°; S6-C7-N8-C9 104°; C7-N8-C9-O10 10°; N8-C9-C11-C12 -33°; C18-C19-C20-F21 168°	1.39
5	C1-C2-C3-S4 177°; S6-C7-N8-C9 95°; C7-N8-C9-O10 11°; N8-C9-C11-C12 -26°; C18-C19-C20-F21 -62°	3.51

CC[C@@H]1SCS[C@@H]1NC(=O)[C@]1(C)CC[C@H]2OCC[C@]2(C(F)F)CC1:

conformer	shape	ΔE (kcal/mol)
1	C1-C2-C3-S4 -180°; S6-C7-N8-C9 117°; C7-N8-C9-O10 3°; N8-C9-C11-C12 6°; C18-C19-C20-F21 166°	0.00
2	C1-C2-C3-S4 177°; S6-C7-N8-C9 100°; C7-N8-C9-O10 10°; N8-C9-C11-C12 -22°; C18-C19-C20-F21 -80°	0.51
3	C1-C2-C3-S4 -66°; S6-C7-N8-C9 138°; C7-N8-C9-O10 1°; N8-C9-C11-C12 5°; C18-C19-C20-F21 166°	0.57
4	C1-C2-C3-S4 -68°; S6-C7-N8-C9 162°; C7-N8-C9-O10 -4°; N8-C9-C11-C12 37°; C18-C19-C20-F21 -67°	1.09
5	C1-C2-C3-S4 41°; S6-C7-N8-C9 86°; C7-N8-C9-O10 14°; N8-C9-C11-C12 75°; C18-C19-C20-F21 -63°	3.30

CC[C@@H]1SCS[C@H]1NC(=O)[C@@]1(C)CC[C@@H]2OCC[C@]2(C(F)F)CC1:

conformer	shape	ΔE (kcal/mol)
1	C1-C2-C3-S4 -65°; S6-C7-N8-C9 -162°; C7-N8-C9-O10 3°; N8-C9-C11-C12 12°; C18-C19-C20-F21 -179°	0.00
2	C1-C2-C3-S4 -169°; S6-C7-N8-C9 -162°; C7-N8-C9-O10 6°; N8-C9-C11-C12 -24°; C18-C19-C20-F21 166°	0.34
3	C1-C2-C3-S4 59°; S6-C7-N8-C9 -132°; C7-N8-C9-O10 -2°; N8-C9-C11-C12 -89°; C18-C19-C20-F21 178°	1.74
4	C1-C2-C3-S4 59°; S6-C7-N8-C9 -164°; C7-N8-C9-O10 4°; N8-C9-C11-C12 70°; C18-C19-C20-F21 -70°	2.13
5	C1-C2-C3-S4 -176°; S6-C7-N8-C9 -163°; C7-N8-C9-O10 7°; N8-C9-C11-C12 -19°; C18-C19-C20-F21 51°	2.57

O=C(CC(=O)[C@@H]1CO1)C1CCC1:

conformer	shape	ΔE (kcal/mol)
1	O1-C2-C3-C4 66°; C2-C3-C4-O5 74°; C3-C4-C6-C7 44°; O1-C2-C9-C10 -112°	0.00
2	O1-C2-C3-C4 -24°; C2-C3-C4-O5 116°; C3-C4-C6-C7 75°; O1-C2-C9-C10 0°	0.01
3	O1-C2-C3-C4 -15°; C2-C3-C4-O5 110°; C3-C4-C6-C7 74°; O1-C2-C9-C10 -108°	0.62
4	O1-C2-C3-C4 111°; C2-C3-C4-O5 16°; C3-C4-C6-C7 54°; O1-C2-C9-C10 47°	1.27

c1csc(-c2ccon2)c1:

conformer	shape	ΔE (kcal/mol)
1	S3-C4-C5-C6 179°	0.00
2	S3-C4-C5-C6 1°	0.41

15
c1csc(-c2ccon2)c1 conformer 1, 0.00 kcal/mol
C -2.64 -0.16 0.28
C -2.56 0.71 1.33
S -0.95 1.20 1.64
C -0.36 0.23 0.35
C 1.06 0.18 0.03
C 1.70 -0.58 -1.00
C 3.01 -0.26 -0.85
O 3.17 0.62 0.16
N 1.93 0.89 0.71
C -1.37 -0.44 -0.29
H -3.57 -0.58 -0.08
H -3.36 1.09 1.94
H 1.26 -1.25 -1.71
H 3.90 -0.55 -1.37
H -1.21 -1.10 -1.13

15
c1csc(-c2ccon2)c1 conformer 2, 0.41 kcal/mol
C 0.19 2.26 -1.56
C 1.18 1.51 -2.13
S 1.35 -0.01 -1.38
C 0.07 0.33 -0.28
C -0.33 -0.65 0.72
C 0.23 -1.94 0.96
C -0.52 -2.41 1.99
O -1.44 -1.51 2.36
N -1.31 -0.39 1.55
C -0.45 1.58 -0.49
H -0.07 3.25 -1.89
H 1.83 1.78 -2.96
H 1.04 -2.43 0.45
H -0.51 -3.33 2.55
H -1.26 1.98 0.10